Bonds broken and formed (computed, isolated molecules, 298.15 K, bond dissociation enthalpies in kJ/mol, machine-learned potential, ±2 kJ/mol)

OCc1ccc(Br)o1 + N -> NO + Cc1ccc(Br)o1: ΔH 143.1 kJ/mol
  broken: O-C in OCc1ccc(Br)o1 323.1, N-H in N 448.6
  formed: O-N in NO 265.9, C-H in Cc1ccc(Br)o1 362.7